Tautomeric equilibria (computed, gas phase, 298.15 K, machine-learned potential, ±0.4 kcal/mol):

tautomer A: tautomer B | ΔH (A to B) (kcal/mol) | ΔG (A to B) (kcal/mol) | B at equilibrium (%)
CC(=O)CN(C)C(C)=O: CC(=O)N(C)C=C(C)O | 6.5 | 7.4 | <1
CC(=O)CN(C)C(C)=O: C=C(O)N(C)CC(C)=O | 24.6 | 25.7 | <1
CC(=O)CN(C)C(C)=O: C=C(O)CN(C)C(=C)O | 35.5 | 36.4 | <1
CC(=O)CN(C)C(C)=O: C=C(O)CN(C)C(C)=O | 8.6 | 9.6 | <1